Vibrations (calculated, isolated molecules, harmonic):

CC(=O)N[C@@H]1C[C@H](NN)C[C@@H]1C(=O)Nc1ccccn1, C13H19N5O2

Frequencies (harmonic, cm-1): 29, 37, 57, 61, 74, 97, 98, 110, 121, 158, 172, 184, 246, 253, 274, 290, 292, 317, 368, 379, 410, 416, 431, 482, 505, 536, 552, 601, 626, 632, 667, 685, 735, 751, 758, 776, 795, 812, 851, 890, 903, 908, 925, 955, 965, 984, 997, 1006, 1009, 1016, 1021, 1042, 1066, 1068, 1081, 1106, 1121, 1149, 1156, 1167, 1184, 1195, 1207, 1248, 1260, 1270, 1274, 1297, 1308, 1310, 1329, 1331, 1342, 1353, 1377, 1392, 1408, 1431, 1472, 1478, 1479, 1492, 1495, 1497, 1540, 1545, 1569, 1629, 1645, 1677, 1725, 1737, 3041, 3049, 3050, 3051, 3060, 3102, 3114, 3116, 3131, 3154, 3177, 3195, 3216, 3258, 3428, 3508, 3543, 3559, 3645
Zero-point energy: 861.7 kJ/mol
Entropy at 298.15 K (vibrations below 60 cm^-1 counted as 60): 593.2 J/(mol K)
Rotational constants (GHz): 0.523, 0.235, 0.180

CC(=O)N[C@@H]1C[C@H](NN)C[C@H]1C(=O)Nc1ccccn1, C13H19N5O2

Frequencies (harmonic, cm-1): 27, 32, 47, 65, 76, 84, 98, 98, 108, 144, 176, 220, 232, 244, 284, 301, 318, 345, 369, 385, 408, 416, 472, 489, 532, 596, 607, 625, 629, 641, 671, 737, 757, 767, 780, 795, 818, 848, 862, 884, 902, 908, 919, 944, 963, 980, 983, 998, 1007, 1014, 1024, 1040, 1053, 1066, 1069, 1102, 1108, 1120, 1134, 1166, 1171, 1205, 1218, 1243, 1250, 1272, 1277, 1294, 1314, 1315, 1324, 1324, 1343, 1355, 1375, 1394, 1404, 1416, 1471, 1479, 1480, 1489, 1495, 1498, 1512, 1539, 1583, 1631, 1645, 1688, 1715, 1744, 2977, 3057, 3059, 3061, 3088, 3105, 3110, 3117, 3137, 3156, 3175, 3192, 3214, 3259, 3425, 3440, 3523, 3554, 3562
Zero-point energy: 862.3 kJ/mol
Entropy at 298.15 K (vibrations below 60 cm^-1 counted as 60): 591.9 J/(mol K)
Rotational constants (GHz): 0.648, 0.186, 0.152

CC(=O)N[C@@H]1C[C@@H](NO)C[C@@H]2NCC[C@@H]2CN1, C11H22N4O2

Frequencies (harmonic, cm-1): 39, 55, 62, 68, 95, 100, 106, 150, 154, 188, 212, 236, 258, 281, 310, 333, 372, 376, 382, 392, 425, 463, 519, 569, 602, 607, 648, 677, 693, 700, 787, 803, 807, 833, 852, 882, 906, 936, 946, 958, 967, 987, 1000, 1004, 1033, 1044, 1059, 1066, 1076, 1097, 1109, 1128, 1142, 1168, 1183, 1197, 1232, 1243, 1252, 1268, 1283, 1288, 1296, 1313, 1325, 1328, 1334, 1359, 1364, 1370, 1377, 1390, 1403, 1405, 1412, 1422, 1433, 1472, 1476, 1481, 1484, 1492, 1500, 1508, 1514, 1518, 1523, 1545, 1732, 3017, 3021, 3023, 3028, 3038, 3048, 3055, 3056, 3070, 3078, 3089, 3092, 3095, 3106, 3114, 3134, 3157, 3458, 3515, 3542, 3648, 3844
Zero-point energy: 912.8 kJ/mol
Entropy at 298.15 K (vibrations below 60 cm^-1 counted as 60): 556.7 J/(mol K)
Rotational constants (GHz): 0.681, 0.314, 0.242

CC(=O)N[C@@H]1C[C@@H](NO)C[C@@H]2NCC[C@H]2CN1, C11H22N4O2

Frequencies (harmonic, cm-1): 38, 48, 59, 75, 78, 87, 114, 150, 174, 198, 212, 238, 264, 276, 306, 337, 343, 374, 396, 405, 421, 439, 501, 511, 568, 578, 593, 595, 630, 670, 771, 798, 822, 864, 884, 905, 907, 948, 957, 970, 993, 1004, 1006, 1031, 1042, 1060, 1066, 1100, 1108, 1120, 1125, 1156, 1160, 1173, 1181, 1187, 1200, 1211, 1235, 1265, 1279, 1295, 1302, 1310, 1320, 1335, 1350, 1357, 1362, 1365, 1383, 1396, 1399, 1405, 1416, 1425, 1426, 1461, 1478, 1479, 1491, 1493, 1494, 1498, 1501, 1505, 1530, 1538, 1745, 2969, 2972, 2998, 3013, 3022, 3031, 3046, 3050, 3056, 3067, 3071, 3074, 3086, 3102, 3110, 3136, 3156, 3447, 3542, 3555, 3651, 3840
Zero-point energy: 910.7 kJ/mol
Entropy at 298.15 K (vibrations below 60 cm^-1 counted as 60): 560.2 J/(mol K)
Rotational constants (GHz): 0.598, 0.313, 0.227